**Electron affinities of radicals, computed (gas phase, 298.15 K, ±0.02 eV)**

radical: anion; electron affinity (eV)
- [NH]C(=O)CC(O)O: [NH-]C(=O)CC(O)O; 3.484
- NC(=O)[CH]C(O)O: NC(=O)[CH-]C(O)O; 2.205
- NC(=O)CC([O])O: NC(=O)CC([O-])O; 3.203
- [NH]C(O)(O)CC1CO1: [NH-]C(O)(O)CC1CO1; 1.962
- NC([O])(O)CC1CO1: NC([O-])(O)CC1CO1; 2.753
- NCC([O])(O)CB(O)O: NCC([O-])(O)CB(O)O; 3.175
- NCC(O)(O)CB([O])O: NCC(O)(O)CB([O-])O; 3.672